Acidities (calculated, isolated molecules, 298.15 K, machine-learned potential, ±0.5 kcal/mol)

O=C(O)C(=O)c1ccc(F)cc1

{"ion_formed": "O=C([O-])C(=O)c1ccc(F)cc1", "atom": "O", "deprotonation_enthalpy_kcal_per_mol": 329.8}

CC(=O)Nc1nc(C=O)co1

{"ion_formed": "CC(=O)[N-]c1nc(C=O)co1", "atom": "N", "deprotonation_enthalpy_kcal_per_mol": 335.0}
{"ion_formed": "[CH2-]C(=O)Nc1nc(C=O)co1", "atom": "C", "deprotonation_enthalpy_kcal_per_mol": 357.7}